## Calculated conformers (isolated molecules, atoms numbered as in the SMILES, hydrogens last, from a machine-learned potential, ±0.4 kJ/mol)

### Nc1cc(C(=O)O)oc1NS(=O)(=O)COc1nnsn1

conformer: shape | ΔE (kJ/mol)
- 1: H21-N1-C2-C3 -49°; C3-C4-C5-O6 -177°; C4-C5-O7-H24 -180°; O8-C9-N10-S11 -86°; C9-N10-S11-O12 -55° | 0.00
- 2: H21-N1-C2-C3 24°; C3-C4-C5-O6 179°; C4-C5-O7-H24 -179°; O8-C9-N10-S11 -99°; C9-N10-S11-O12 -56° | 2.39
- 3: H21-N1-C2-C3 -50°; C3-C4-C5-O6 1°; C4-C5-O7-H24 179°; O8-C9-N10-S11 -92°; C9-N10-S11-O12 170° | 5.08
- 4: H21-N1-C2-C3 161°; C3-C4-C5-O6 1°; C4-C5-O7-H24 -180°; O8-C9-N10-S11 93°; C9-N10-S11-O12 -40° | 9.49
- 5: H21-N1-C2-C3 31°; C3-C4-C5-O6 -178°; C4-C5-O7-H24 180°; O8-C9-N10-S11 90°; C9-N10-S11-O12 -39° | 17.15

### Nc1cc(C(=O)Oc2nnn[nH]2)ccc1OC(F)(F)F

- 1: H21-N1-C2-C3 -160°; C3-C4-C5-O6 -180°; C4-C5-O7-C8 180°; C5-O7-C8-N9 -179°; C14-C15-O16-C17 -76° | 0.00
- 2: H21-N1-C2-C3 -24°; C3-C4-C5-O6 -178°; C4-C5-O7-C8 -179°; C5-O7-C8-N9 -180°; C14-C15-O16-C17 -10° | 0.48
- 3: H21-N1-C2-C3 25°; C3-C4-C5-O6 177°; C4-C5-O7-C8 180°; C5-O7-C8-N9 180°; C14-C15-O16-C17 -79° | 0.57
- 4: H21-N1-C2-C3 25°; C3-C4-C5-O6 0°; C4-C5-O7-C8 -179°; C5-O7-C8-N9 180°; C14-C15-O16-C17 9° | 0.67

### Nc1cc(C(=O)S(N)(=O)=O)no1

- 1: H13-N1-C2-C3 -24°; C3-C4-C5-O6 -13°; C4-C5-S7-N8 52°; C5-S7-N8-H16 77°; hydrogen bond N8-H···N11 2.22 Å | 0.00
- 2: H13-N1-C2-C3 -26°; C3-C4-C5-O6 -174°; C4-C5-S7-N8 -179°; C5-S7-N8-H16 -65° | 2.90
- 3: H13-N1-C2-C3 -25°; C3-C4-C5-O6 -6°; C4-C5-S7-N8 57°; C5-S7-N8-H16 -90° | 4.58
- 4: H13-N1-C2-C3 -26°; C3-C4-C5-O6 0°; C4-C5-S7-N8 180°; C5-S7-N8-H16 -108° | 11.54

### Nc1cc(/C(Cl)=N/O)cnn1

- 1: H12-N1-C2-C3 -30°; C3-C4-C5-Cl6 -1°; C5-N7-O8-H15 -180° | 0.00
- 2: H12-N1-C2-C3 166°; C3-C4-C5-Cl6 180°; C5-N7-O8-H15 -180° | 3.23
- 3: H12-N1-C2-C3 -30°; C3-C4-C5-Cl6 -2°; C5-N7-O8-H15 0° | 8.08
- 4: H12-N1-C2-C3 166°; C3-C4-C5-Cl6 177°; C5-N7-O8-H15 0° | 8.84